Bond strengths (calculated, gas phase, 298.15 K, from a machine-learned potential, ±0.02 eV)

O=C(O)C=NCC1CO1

bond,radicals formed,bond dissociation enthalpy (eV)
C-N,[N]=CC(=O)O + [CH2]C1CO1,3.322
C-C,[CH2]N=CC(=O)O + [CH]1CO1,3.547
C-H,O=C(O)C=N[CH]C1CO1 + [H] (hydrogen atom),3.576
C-C,O=[C]O + [CH]=NCC1CO1,3.947
C-H,O=C(O)[C]=NCC1CO1 + [H] (hydrogen atom),4.356
C-H,O=C(O)C=NC[C]1CO1 + [H] (hydrogen atom),4.475
C-H,O=C(O)C=NCC1[CH]O1 + [H] (hydrogen atom),4.506
C-O,O=[C]C=NCC1CO1 + [OH] (hydroxyl radical),4.841
O-H,[O]C(=O)C=NCC1CO1 + [H] (hydrogen atom),4.890

O=C(O)CC=NCBr

bond,radicals formed,bond dissociation enthalpy (eV)
C-Br,[CH2]N=CCC(=O)O + [Br] (bromine atom),2.509
C-N,[N]=CCC(=O)O + [CH2]Br,3.232
C-C,O=[C]O + [CH2]C=NCBr,3.476
C-H,O=C(O)[CH]C=NCBr + [H] (hydrogen atom),3.746
C-H,O=C(O)CC=N[CH]Br + [H] (hydrogen atom),3.763
C-C,[CH2]C(=O)O + [CH]=NCBr,3.782
C-H,O=C(O)C[C]=NCBr + [H] (hydrogen atom),4.325
C-O,O=[C]CC=NCBr + [OH] (hydroxyl radical),4.759
O-H,[O]C(=O)CC=NCBr + [H] (hydrogen atom),4.814

O=C(O)CC=NCCO

bond,radicals formed,bond dissociation enthalpy (eV)
C-C,[CH2]N=CCC(=O)O + [CH2]O,3.346
C-N,[N]=CCC(=O)O + [CH2]CO,3.395
C-C,O=[C]O + [CH2]C=NCCO,3.504
C-H,O=C(O)[CH]C=NCCO + [H] (hydrogen atom),3.736
C-C,[CH2]C(=O)O + [CH]=NCCO,3.742
C-H,O=C(O)CC=N[CH]CO + [H] (hydrogen atom),3.805
C-H,O=C(O)CC=NC[CH]O + [H] (hydrogen atom),4.135
C-O,[CH2]CN=CCC(=O)O + [OH] (hydroxyl radical),4.139
C-H,O=C(O)C[C]=NCCO + [H] (hydrogen atom),4.306
O-H,[O]CCN=CCC(=O)O + [H] (hydrogen atom),4.589
C-O,O=[C]CC=NCCO + [OH] (hydroxyl radical),4.760
O-H,[O]C(=O)CC=NCCO + [H] (hydrogen atom),4.811